Computed effects of one substituent (isolated molecules, 298.15 K, ±2 kJ/mol)

**Bond dissociation enthalpy**

| substituent | molecule | product | bond dissociation enthalpy (kJ/mol) |
| --- | --- | --- | --- |
| aminomethyl | NCC1CCN(CN)CC1 | NC[C]1CCN(CN)CC1 + [H] | 408 |
| carbamoyl | NCC1CCN(C(N)=O)CC1 | NC[C]1CCN(C(N)=O)CC1 + [H] | 408 |
| methoxycarbonyl | COC(=O)N1CCC(CN)CC1 | COC(=O)N1CC[C](CN)CC1 + [H] | 408 |
| carboxy | NCC1CCN(C(=O)O)CC1 | NC[C]1CCN(C(=O)O)CC1 + [H] | 409 |
| acetamido | CC(=O)NN1CCC(CN)CC1 | CC(=O)NN1CC[C](CN)CC1 + [H] | 413 |

| substituent | molecule | product | bond dissociation enthalpy (kJ/mol) |
| --- | --- | --- | --- |
| phenyl | CCNC(=O)Cc1ccccc1 | C[CH]NC(=O)Cc1ccccc1 + [H] | 388 |
| mercapto | CCNC(=O)CS | C[CH]NC(=O)CS + [H] | 388 |
| trifluoromethyl | CCNC(=O)CC(F)(F)F | C[CH]NC(=O)CC(F)(F)F + [H] | 390 |
| dimethoxyphosphoryloxy | CCNC(=O)COP(=O)(OC)OC | C[CH]NC(=O)COP(=O)(OC)OC + [H] | 394 |
| formyl | CCNC(=O)CC=O | C[CH]NC(=O)CC=O + [H] | 395 |

**Deprotonation enthalpy**

| substituent | molecule | product | deprotonation enthalpy (kJ/mol) |
| --- | --- | --- | --- |
| acetyl | CC(=O)CC(O)C1CC1 | CC(=O)CC([O-])C1CC1 | 1516 |
| formyl | O=CCC(O)C1CC1 | O=CCC([O-])C1CC1 | 1519 |
| phenyl | OC(Cc1ccccc1)C1CC1 | [O-]C(Cc1ccccc1)C1CC1 | 1534 |
| dimethylamino | CN(C)CC(O)C1CC1 | CN(C)CC([O-])C1CC1 | 1557 |
| H | CC(O)C1CC1 | CC([O-])C1CC1 | 1564 |